# Isomers, computed (isolated molecules, 298.15 K)

## C10H20O2Si (±0.2 kcal/mol)

isomer: ΔH relative to the lowest isomer listed (kcal/mol)
C=C[C@H](COC)O/C=C\[Si](C)(C)C: 0.3
C=C[C@H](COC)O/C=C/[Si](C)(C)C: 0.0

## C8H8F3NO (±0.6 kcal/mol)

C=C(CO/C=C\CC#N)C(F)(F)F: 40.3
O[C@H](CC(F)(F)F)c1ccncc1: 0.0
C=C[C@H](C#N)OC/C=C/C(F)(F)F: 46.3

## C6H9FS (±0.18 kcal/mol)

C=C[C@H](C)S/C=C\F: 0.0
C=C[C@H](C)S/C=C/F: 0.1

## C6H7NO2 (±0.19 kcal/mol)

C#CC/C=N\OC(C)=O: 0.0
C#CC/C=N/OC(C)=O: 0.4

## C11H13BrFN5O4 (±0.3 kcal/mol)

O=C(N[C@]1(/C=N\O)C[C@H](Br)O1)c1cc(F)nc(NCCO)n1: 1.6
O=C(N[C@]1(/C=N/O)C[C@@H](Br)O1)c1cc(F)nc(NCCO)n1: 0.4
O=C(N[C@]1(/C=N\O)C[C@@H](Br)O1)c1cc(F)nc(NCCO)n1: 0.0
O=C(N[C@]1(/C=N/O)C[C@H](Br)O1)c1cc(F)nc(NCCO)n1: 2.4

## C6H12O3S (±0.5 kcal/mol)

COCCSCOC(C)=O: 19.5
CCCOC(=O)[C@H](O)SC: 6.6
CC[C@H](O)C(=O)OCSC: 6.9
C[C@H]1CO[C@@H](S(C)(=O)=O)C1: 20.3
C[C@H]1C[C@@H](S(C)(=O)=O)CO1: 19.6
CS(=O)(=O)OCC1CCC1: 32.0
CS(=O)(=O)C1CCOCC1: 22.0
CS(=O)(=O)[C@H]1CCCCO1: 21.3
COC(=O)CSCCCO: 10.6
CC(C)COC(=O)[C@H](O)S: 3.9
O=C(O)CCSCCCO: 0.0
CC(C)[C@H](O)C(=O)OCS: 2.8